# Bond strengths of [N-]=[N+]=CC=O, calculated (gas phase, 298.15 K, ±0.4 kcal/mol)

| bond | radicals formed | bond dissociation enthalpy (kcal/mol) |
| --- | --- | --- |
| C-C | [CH]=[N+]=[N-] + [CH]=O | 88.2 |
| C-H | [N-]=[N+]=[C]C=O + [H] | 106.4 |
| C-H | [N-]=[N+]=C[C]=O + [H] | 88.6 |